## Isomers, computed (gas phase, 298.15 K)

### C13H13F3 (±0.011 eV)

isomer                                   enthalpy above the lowest of these (eV)
Cc1ccc(/C=C/[C@@H]2C[C@H]2C(F)(F)F)cc1   0.000
Cc1ccc(/C=C\[C@@H]2C[C@H]2C(F)(F)F)cc1   0.016
Cc1ccc(/C=C/[C@@H]2C[C@@H]2C(F)(F)F)cc1  0.095
Cc1ccc(/C=C\[C@@H]2C[C@@H]2C(F)(F)F)cc1  0.096

### C13H14N4S (±0.03 eV)

isomer                                        enthalpy above the lowest of these (eV)
C(=N\c1cnc2ccncc2n1)/[C@@H]1CCCCS1            0.000
CN(c1sccc1CN)c1n[nH]c2ccccc12                 0.358
CN(c1ccccc1)[C@@H]1CCc2ncnnc2S1               0.983
C(=N\[C@@H]1CCCSC1)/c1ccc2nnncc2c1            1.440
c1cc2csc(/N=N/[C@@H]3CC[C@H]4CC[C@H]43)c2nn1  3.021

### C7H14NP (±0.008 eV)

isomer                      enthalpy above the lowest of these (eV)
C=C(C)[C@@H]1N[C@H]1P(C)C   0.000
C=C(C)[C@@H]1N[C@@H]1P(C)C  0.096

### C6H6ClF3N2O2S (±0.011 eV)

isomer                                  enthalpy above the lowest of these (eV)
CO[C@@H](O)[C@H](c1nsc(Cl)n1)C(F)(F)F   0.000
CO[C@@H](O)[C@@H](c1nsc(Cl)n1)C(F)(F)F  0.059

### C8H10FN (±0.02 eV)

isomer                 enthalpy above the lowest of these (eV)
N[C@@H](F)Cc1ccccc1    0.000
C[C@@H](F)c1ccc(N)cc1  0.105
Nc1ccc(CCF)cc1         0.239
C[C@@H](N)c1ccc(F)cc1  0.331
NC[C@@H](F)c1ccccc1    0.392
NCCc1ccc(F)cc1         0.422
FCNCc1ccccc1           0.487
FCCCc1ccncc1           0.509

### C10H16N6O2S3 (±0.013 eV)

isomer                                                enthalpy above the lowest of these (eV)
O/N=C/[C@@H]1CS[C@@H](N(Cc2nnn[nH]2)C[C@H]2COSC2)S1   0.000
O/N=C/[C@@H]1CS[C@H](N(Cc2nnn[nH]2)C[C@@H]2COSC2)S1   0.043
O/N=C\[C@@H]1CS[C@H](N(Cc2nnn[nH]2)C[C@@H]2COSC2)S1   0.098
O/N=C/[C@@H]1CS[C@@H](N(Cc2nnn[nH]2)C[C@@H]2COSC2)S1  0.236